Computed forces (±9 meV/Å), one bond to hydrogen stretched or pressed. Atoms in the order of the SMILES, hydrogens last

molecule                         bond    relaxed length (Å)  length (Å)  force on H, away from its neighbour (meV/Å)  energy above the relaxed shape (meV)
C=CCC(=O)O/N=C\c1ccccc1          C2–H17  1.083               0.953       6645                                         379
CO[C@H]1CC[C@H]1C                C1–H8   1.093               1.422       -4251                                        951
O=[N+]([O-])[C@H]1O[C@@H]1C1CC1  C6–H11  1.084               0.997       3804                                         151
Cc1ccc([C@H](O)COP(=O)(O)O)cc1   O7–H22  0.969               0.890       4957                                         176
C=CC/C(CC(C)=O)=N\O              C1–H12  1.081               0.995       3921                                         156
SCc1cccc(-c2ccc(Cl)cc2)c1        C9–H22  1.081               1.189       -2777                                        165
O=C(O)CC(CO)CO                   O7–H16  0.967               1.257       -5024                                        1043